Computed reaction enthalpies from bond strengths (isolated molecules, 298.15 K, bond dissociation enthalpies in kJ/mol, ±2 kJ/mol)

C=Cc1cc(C(=O)O)cc(Br)n1 + hydrogen chloride, Cl -> O=C(O)c1cc(Cl)nc(Br)c1 + ethylene, C=C: ΔH 59.9 kJ/mol
  broken: C-C in C=Cc1cc(C(=O)O)cc(Br)n1 479.7, Cl-H in hydrogen chloride, Cl 431.1
  formed: C-Cl in O=C(O)c1cc(Cl)nc(Br)c1 388.8, C-H in ethylene, C=C 462.1